# Computed bond dissociation enthalpies of CCOc1cncnn1 (gas phase, 298.15 K, from a machine-learned potential, ±0.5 kcal/mol)

bond,radicals formed,bond dissociation enthalpy (kcal/mol)
C-H,CCOc1cn[c]nn1 + [H],111.6
C-O,CC[O] + [c]1cncnn1,105.6
C-H,CCOc1[c]ncnn1 + [H],105.3
C-H,[CH2]COc1cncnn1 + [H],103.1
C-H,C[CH]Oc1cncnn1 + [H],97.9
C-C,[CH3] + [CH2]Oc1cncnn1,90.6
C-O,[CH2]C + [O]c1cncnn1,80.0